Computed torsional profiles (isolated molecules, the rest relaxed at each angle, atoms numbered as in the SMILES, hydrogens last, machine-learned potential, ±0.1 kcal/mol):

CBc1ccc([N+](=O)[O-])cc1:

C1-B2-C3-C4 angle (degrees)  torsional energy (kcal/mol)
0                            0.3
30                           0.7
60                           3.3
90                           5.8
120                          3.2
150                          0.6
180                          0.3
210                          0.6
240                          3.2
270                          5.8
300                          3.3
330                          0.7

C[Si](C)(C)[C@@H]1CCC1=O:

C1-Si2-C5-C6 angle (degrees)  torsional energy (kcal/mol)
0                             2.3
30                            0.8
60                            0.1
90                            1.9
120                           2.3
150                           0.8
180                           0.1
210                           1.9
240                           2.3
270                           0.8
300                           0.1
330                           1.9